Computed vibrations (gas phase, harmonic):

CS(=O)(=O)[C@H]1CC[C@H](CN)CC1, C8H17NO2S:

Frequencies (harmonic, cm-1): 49, 55, 111, 132, 177, 197, 213, 222, 235, 251, 287, 316, 354, 406, 431, 454, 477, 506, 525, 566, 762, 780, 804, 811, 854, 898, 915, 953, 963, 968, 978, 1015, 1043, 1055, 1078, 1093, 1118, 1132, 1172, 1180, 1199, 1240, 1248, 1294, 1304, 1311, 1330, 1342, 1348, 1352, 1367, 1375, 1393, 1394, 1411, 1431, 1461, 1467, 1489, 1495, 1502, 1510, 1517, 1660, 2978, 2987, 3009, 3015, 3038, 3042, 3048, 3056, 3064, 3073, 3093, 3107, 3110, 3168, 3181, 3503, 3590
Zero-point energy: 160.2 kcal/mol
Entropy at 298.15 K (vibrations below 60 cm^-1 counted as 60): 468.5 J/(mol K)
Rotational constants (GHz): 2.091, 0.391, 0.363

CO[C@@H]1C(=O)N[C@@H]1c1ccc(C#N)cc1, C11H10N2O2:

Frequencies (harmonic, cm-1): 29, 39, 52, 100, 115, 134, 166, 207, 240, 251, 295, 327, 395, 407, 441, 484, 511, 541, 551, 589, 651, 706, 736, 746, 809, 821, 853, 858, 945, 964, 976, 992, 1016, 1040, 1052, 1132, 1172, 1185, 1188, 1199, 1208, 1222, 1239, 1258, 1289, 1308, 1333, 1370, 1389, 1393, 1450, 1485, 1501, 1521, 1549, 1617, 1662, 1853, 2280, 3016, 3022, 3072, 3095, 3159, 3182, 3197, 3211, 3213, 3613
Zero-point energy: 121.0 kcal/mol
Entropy at 298.15 K (vibrations below 60 cm^-1 counted as 60): 487.5 J/(mol K)
Rotational constants (GHz): 1.411, 0.308, 0.297

CO[C@@H]1C(=O)N[C@H]1c1ccc(C#N)cc1, C11H10N2O2:

Frequencies (harmonic, cm-1): 27, 44, 52, 95, 135, 143, 164, 204, 232, 263, 281, 324, 393, 408, 438, 477, 519, 544, 552, 582, 650, 726, 737, 745, 775, 852, 853, 861, 934, 978, 996, 1006, 1032, 1039, 1049, 1128, 1169, 1176, 1188, 1196, 1219, 1222, 1237, 1239, 1277, 1309, 1331, 1356, 1388, 1398, 1448, 1485, 1500, 1522, 1548, 1614, 1662, 1858, 2281, 3018, 3022, 3074, 3097, 3159, 3184, 3194, 3211, 3212, 3610
Zero-point energy: 121.0 kcal/mol
Entropy at 298.15 K (vibrations below 60 cm^-1 counted as 60): 487.4 J/(mol K)
Rotational constants (GHz): 1.575, 0.274, 0.253

CO[C@@H]1CO[C@@](C#N)(N(c2nnco2)C(C)(C)C)[C@@H]1NC(C)=O, C14H21N5O4:

Frequencies (harmonic, cm-1): 23, 24, 38, 47, 61, 71, 77, 90, 102, 112, 115, 135, 160, 182, 193, 214, 231, 238, 244, 268, 292, 305, 311, 325, 337, 353, 362, 393, 412, 422, 434, 456, 492, 514, 524, 563, 599, 615, 622, 656, 659, 738, 748, 801, 814, 848, 854, 887, 929, 942, 948, 962, 967, 971, 973, 994, 997, 1006, 1028, 1046, 1062, 1065, 1066, 1094, 1115, 1149, 1162, 1171, 1187, 1200, 1209, 1224, 1236, 1254, 1261, 1269, 1278, 1291, 1304, 1352, 1374, 1383, 1389, 1398, 1408, 1410, 1411, 1439, 1477, 1483, 1484, 1494, 1495, 1499, 1500, 1513, 1514, 1517, 1519, 1534, 1551, 1563, 1621, 1749, 2285, 3009, 3032, 3041, 3048, 3054, 3055, 3056, 3074, 3116, 3124, 3128, 3133, 3133, 3143, 3145, 3151, 3159, 3161, 3170, 3298, 3632
Zero-point energy: 225.2 kcal/mol
Entropy at 298.15 K (vibrations below 60 cm^-1 counted as 60): 676.9 J/(mol K)
Rotational constants (GHz): 0.343, 0.252, 0.222